Distorted molecules: calculated positions (bohr) and forces (hartree/bohr, ±0.00018); atoms in the order of the SMILES, hydrogens last

COC[C@H]1[C@H]2[C@@H]1[C@@H]2P(C)C

Energy above the relaxed shape: 0.3226 hartree

25
positions, forces
C 8.248 0.438 2.552 0.2638 0.1336 0.0711
O 6.076 0.160 2.525 -0.3424 -0.0802 0.0833
C 4.480 -0.216 0.439 0.1539 -0.0841 -0.0372
C 2.040 -1.268 0.261 -0.0283 0.0556 0.0118
C -0.118 0.565 0.708 0.1151 0.1306 0.1028
C 0.315 -0.453 -1.785 0.0990 0.0269 -0.1348
C -1.939 -0.604 -0.547 -0.1962 -0.1604 0.0267
P -4.786 0.862 -1.356 -0.0155 0.0853 -0.0516
C -6.898 1.286 1.206 0.0409 0.0121 0.0790
C -6.533 -1.256 -3.228 0.0785 -0.1039 -0.0339
H 9.404 -0.954 1.653 0.0191 -0.0035 -0.0208
H 8.506 2.860 2.178 0.0249 -0.0531 -0.0137
H 8.984 0.601 4.770 -0.0109 -0.0130 -0.0496
H 6.147 -1.672 -0.624 -0.0539 0.0255 0.0041
H 4.974 1.367 -0.331 -0.0040 0.1019 -0.0759
H 2.162 -2.906 1.173 -0.0236 -0.0811 0.0285
H 0.231 2.653 1.666 -0.0173 -0.0597 -0.0319
H 0.807 0.297 -3.997 -0.0150 -0.0170 0.0741
H -2.656 -2.757 0.165 0.0217 0.0403 -0.0094
H -6.040 2.638 2.831 -0.0180 -0.0288 -0.0402
H -7.175 -0.502 2.149 -0.0067 -0.0089 0.0076
H -8.692 2.039 0.734 -0.0128 0.0082 -0.0142
H -8.212 -0.771 -4.120 -0.0313 0.0178 -0.0058
H -6.721 -3.367 -2.273 0.0012 0.0498 -0.0231
H -5.044 -1.621 -5.123 -0.0421 0.0059 0.0530

Bond to hydrogen, length, relaxed length, force on H away from its neighbour:
C1–H11 2.020 2.068 0.0226
C1–H12 2.464 2.068 -0.0475
C1–H13 2.343 2.051 -0.0513
C3–H14 2.455 2.072 -0.0535
C3–H15 1.828 2.076 0.1191
C4–H16 1.879 2.056 0.0830
C5–H17 2.324 2.032 -0.0694
C6–H18 2.387 2.034 -0.0771
C7–H19 2.378 2.064 -0.0458
C9–H20 2.281 2.057 -0.0525
C9–H21 2.040 2.062 0.0122
C9–H22 2.002 2.059 0.0179
C10–H23 1.962 2.058 0.0338
C10–H24 2.325 2.063 -0.0548
C10–H25 2.437 2.057 -0.0678

OB(O)/C=C/C=N\C(F)(F)F

Energy above the relaxed shape: 0.1851 hartree

16
positions, forces
O 0.141 -2.898 4.051 0.1007 -0.0292 0.0438
B 2.601 -2.275 2.612 -0.0655 -0.0893 0.0651
O 4.601 -3.830 3.405 0.0169 0.0485 -0.0284
C 2.371 -0.939 0.127 0.0005 0.0173 0.0322
C 0.266 0.329 -0.371 -0.0464 -0.0277 0.0004
C 0.049 1.702 -2.742 0.1602 -0.1035 0.0827
N -1.343 2.967 -3.843 -0.2120 0.1195 -0.0643
C -4.447 3.060 -2.213 0.0973 -0.0498 -0.0345
F -5.879 4.330 -3.873 0.0098 -0.0078 0.0595
F -5.219 0.488 -2.225 0.0051 0.0686 0.0163
F -3.716 3.870 0.337 -0.0540 -0.0118 -0.0717
H 0.878 -4.102 5.729 -0.0353 0.0557 -0.0787
H 6.135 -3.251 2.453 -0.0245 -0.0178 0.0199
H 4.114 -0.695 -0.739 0.0250 0.0106 -0.0334
H -1.450 -0.272 0.707 0.0169 0.0172 -0.0058
H 1.872 1.547 -3.718 0.0054 -0.0004 -0.0029

Bond to hydrogen, length, relaxed length, force on H away from its neighbour:
O1–H12 2.193 1.814 -0.1027
O3–H13 1.896 1.808 -0.0353
C4–H14 1.962 2.055 0.0383
C5–H15 2.114 2.043 -0.0216
C6–H16 2.074 2.055 0.0061

C=CCCC(=O)Cc1ccc(C(F)(F)F)cc1

Energy above the relaxed shape: 0.0214 hartree

30
positions, forces
C -0.317 4.031 -1.625 -0.0751 -0.0265 0.0241
C -2.768 4.734 -2.112 0.0359 -0.0148 0.0182
C -5.159 3.727 -0.956 0.0134 -0.0366 -0.0139
C -4.846 1.331 0.661 0.0587 0.0183 0.0015
C -4.242 -1.073 -0.806 -0.0348 0.0440 -0.0173
O -4.841 -1.167 -3.011 0.0039 -0.0091 -0.0101
C -3.101 -3.176 0.509 0.0363 -0.0084 0.0313
C -0.236 -2.646 0.627 -0.0087 -0.0130 0.0063
C 1.199 -2.849 -1.613 0.0019 0.0161 0.0506
C 3.719 -2.254 -1.493 0.0266 0.0005 -0.0197
C 4.876 -1.540 0.755 -0.0120 -0.0031 0.0047
C 7.658 -0.988 0.753 -0.0061 -0.0145 0.0013
F 9.077 -3.148 0.715 -0.0093 0.0155 -0.0012
F 8.304 0.302 2.781 0.0086 0.0042 0.0147
F 8.319 0.394 -1.224 0.0053 0.0001 -0.0111
C 3.446 -1.387 2.980 0.0134 -0.0083 -0.0058
C 0.898 -2.025 2.964 -0.0057 0.0056 -0.0183
H 1.147 4.890 -2.550 0.0351 0.0202 -0.0200
H 0.090 2.455 -0.314 0.0001 0.0124 -0.0099
H -3.035 6.275 -3.373 -0.0023 0.0106 -0.0112
H -6.486 3.230 -2.441 -0.0003 0.0015 -0.0068
H -6.065 5.152 0.093 -0.0095 0.0199 0.0175
H -6.500 0.981 1.695 -0.0236 -0.0054 0.0193
H -3.202 1.665 2.013 -0.0236 -0.0055 -0.0089
H -3.447 -4.862 -0.510 -0.0035 -0.0174 -0.0102
H -3.795 -3.373 2.452 -0.0008 0.0019 -0.0046
H 0.365 -3.314 -3.319 -0.0175 -0.0091 -0.0298
H 4.890 -2.319 -3.223 -0.0090 -0.0007 0.0117
H 4.440 -0.921 4.689 -0.0026 0.0030 0.0054
H -0.245 -1.909 4.685 0.0054 -0.0015 -0.0080

Bond to hydrogen, length, relaxed length, force on H away from its neighbour:
C1–H18 1.933 2.041 0.0451
C1–H19 2.090 2.043 -0.0155
C2–H20 2.009 2.049 0.0155
C3–H21 2.053 2.062 0.0048
C3–H22 1.988 2.067 0.0278
C4–H23 1.982 2.070 0.0307
C4–H24 2.155 2.063 -0.0244
C7–H25 2.000 2.055 0.0205
C7–H26 2.073 2.060 -0.0042
C9–H27 1.955 2.044 0.0356
C10–H28 2.090 2.042 -0.0147
C16–H29 2.031 2.040 0.0040
C17–H30 2.069 2.044 -0.0097

C#CC/C=C\OCC(=C)C

Energy above the relaxed shape: 0.0186 hartree

22
positions, forces
C 3.246 0.547 6.866 0.0705 -0.0401 0.0577
C 1.619 1.426 5.656 -0.0641 0.0366 -0.0512
C -0.388 2.546 4.049 0.0285 0.0567 0.0221
C 0.680 3.483 1.516 -0.0203 -0.0212 0.0521
C -0.278 2.746 -0.614 -0.0241 -0.0125 -0.0414
O -2.439 1.217 -0.729 0.0227 0.0170 0.0009
C -2.573 -0.179 -3.005 0.0044 0.0114 -0.0190
C -0.529 -2.101 -3.212 0.0146 -0.0097 0.0014
C 0.970 -2.312 -5.258 -0.0459 0.0500 -0.0020
C -0.247 -3.769 -0.914 0.0332 0.0135 -0.0111
H 4.680 -0.285 8.091 -0.0138 0.0087 -0.0137
H -1.839 1.226 3.821 -0.0237 -0.0171 -0.0072
H -1.186 4.311 5.132 0.0118 -0.0341 -0.0188
H 2.209 4.722 1.561 0.0224 0.0172 -0.0004
H 0.537 3.419 -2.402 -0.0092 -0.0075 0.0039
H -2.517 1.095 -4.670 -0.0004 -0.0033 0.0078
H -4.393 -1.077 -2.987 -0.0095 -0.0048 0.0019
H 0.698 -0.955 -6.858 0.0044 -0.0157 0.0151
H 2.353 -3.665 -5.401 0.0300 -0.0296 -0.0033
H 1.226 -5.177 -1.282 -0.0047 0.0014 0.0035
H -1.965 -4.665 -0.499 -0.0252 -0.0149 0.0070
H 0.312 -2.664 0.753 -0.0016 -0.0019 -0.0054

Bond to hydrogen, length, relaxed length, force on H away from its neighbour:
C1–H11 2.061 2.005 -0.0213
C3–H12 1.975 2.057 0.0297
C3–H13 2.219 2.063 -0.0405
C4–H14 1.968 2.041 0.0282
C5–H15 2.077 2.050 -0.0094
C7–H16 2.097 2.064 -0.0082
C7–H17 2.030 2.060 0.0107
C9–H18 2.116 2.043 -0.0221
C9–H19 1.940 2.042 0.0423
C10–H20 2.071 2.054 -0.0049
C10–H21 1.982 2.062 0.0301
C10–H22 2.077 2.063 -0.0058

C#CC/C=C\N(C)C[SiH3]

Energy above the relaxed shape: 0.0116 hartree

22
positions, forces
C -3.080 -5.996 1.040 0.0466 0.0444 0.0244
C -1.506 -4.505 1.888 -0.0297 -0.0338 -0.0163
C 0.356 -2.761 2.958 -0.0392 0.0086 0.0325
C -0.867 -0.252 3.757 0.0102 -0.0304 0.0054
C -0.621 1.877 2.493 -0.0014 0.0057 -0.0057
N 0.582 2.072 0.169 0.0043 0.0217 -0.0300
C 1.031 4.759 -0.558 -0.0159 -0.0245 -0.0377
C -0.628 0.664 -1.957 0.0034 0.0089 0.0024
Si 1.894 -0.488 -4.183 -0.0051 -0.0254 0.0107
H -4.365 -7.255 0.266 -0.0145 -0.0134 -0.0079
H 1.768 -2.367 1.666 0.0307 0.0056 -0.0282
H 1.202 -3.616 4.637 -0.0001 -0.0008 -0.0024
H -1.855 -0.256 5.514 -0.0062 0.0008 0.0077
H -1.392 3.591 3.243 -0.0041 0.0093 0.0055
H -0.756 5.814 -0.875 0.0039 -0.0074 -0.0006
H 1.970 5.656 0.913 0.0216 0.0158 0.0250
H 2.174 4.886 -2.357 -0.0116 -0.0039 0.0223
H -1.985 1.896 -2.993 0.0028 -0.0060 0.0077
H -1.663 -0.954 -1.176 0.0017 0.0044 -0.0051
H 3.529 1.467 -5.125 0.0065 0.0123 -0.0046
H 0.661 -1.808 -6.316 0.0007 0.0016 -0.0013
H 3.509 -2.387 -2.818 -0.0046 0.0064 -0.0038

Bond to hydrogen, length, relaxed length, force on H away from its neighbour:
C1–H10 1.958 2.007 0.0213
C3–H11 1.954 2.062 0.0420
C3–H12 2.065 2.063 -0.0017
C4–H13 2.016 2.041 0.0097
C5–H14 2.024 2.055 0.0115
C7–H15 2.099 2.078 -0.0069
C7–H16 1.962 2.055 0.0363
C7–H17 2.135 2.055 -0.0252
C8–H18 2.105 2.078 -0.0091
C8–H19 2.073 2.059 -0.0062
Si9–H20 2.717 2.791 0.0144
Si9–H21 2.795 2.791 -0.0001
Si9–H22 2.842 2.788 -0.0087

O=C1[C@@H](C(F)F)CC[C@H]1Cl

Energy above the relaxed shape: 0.1188 hartree

17
positions, forces
O -2.128 -4.012 -0.654 -0.0081 0.0087 -0.0153
C -0.703 -2.236 -0.581 0.0439 -0.1545 0.0818
C -1.127 0.197 -1.236 0.0870 0.1412 -0.0308
C -3.402 1.234 -0.611 -0.2274 -0.0209 -0.0628
F -4.149 3.504 -1.824 0.0396 0.0008 0.0230
F -4.078 1.259 1.798 0.0215 0.0180 0.0272
C 0.877 2.076 0.169 0.0595 -0.0643 -0.0959
C 3.107 0.037 0.236 0.0481 0.0180 0.0489
C 2.012 -2.671 1.012 -0.0407 0.1095 -0.0122
Cl 1.323 -2.640 4.406 0.0000 -0.0025 -0.0229
H -0.733 0.520 -3.221 -0.0043 -0.0036 -0.0065
H -5.225 0.095 -1.491 0.0511 0.0072 0.0166
H 1.457 3.812 -0.958 -0.0140 -0.0259 0.0149
H 0.242 2.461 1.904 -0.0217 0.0179 0.0672
H 4.142 -0.107 -1.599 -0.0146 0.0004 0.0099
H 4.691 0.725 1.695 -0.0336 -0.0175 -0.0306
H 3.248 -4.145 0.665 0.0137 -0.0325 -0.0125

Bond to hydrogen, length, relaxed length, force on H away from its neighbour:
C3–H11 2.049 2.068 0.0049
C4–H12 2.323 2.055 -0.0499
C7–H13 2.149 2.053 -0.0325
C7–H14 1.887 2.056 0.0727
C8–H15 2.112 2.067 -0.0158
C8–H16 2.261 2.051 -0.0486
C9–H17 1.955 2.050 0.0354

O[C@H](F)Cc1ccc(Cl)cc1

Energy above the relaxed shape: 0.1148 hartree

19
positions, forces
O 3.821 -2.546 2.356 -0.0309 -0.0850 0.0244
C 1.828 -4.022 1.211 0.0698 0.0038 -0.0099
F 2.863 -4.400 -1.146 -0.0175 -0.0038 -0.0267
C -0.877 -3.268 1.061 0.0879 0.1403 0.0955
C -0.719 -0.427 0.366 -0.0330 0.0220 -0.0914
C -0.830 1.776 2.005 0.0064 -0.1353 -0.0387
C -1.005 3.920 0.825 0.0129 0.1507 -0.0428
C -0.869 4.543 -1.810 -0.0215 -0.0262 0.0391
Cl -1.156 7.629 -2.948 0.0042 -0.0160 0.0097
C -0.968 2.488 -3.400 0.0182 0.0533 -0.1014
C -0.829 0.105 -2.611 0.0051 -0.0342 0.1263
H 3.400 -0.964 1.985 -0.0145 0.0967 -0.0190
H 2.081 -5.719 2.082 -0.0012 -0.0507 0.0279
H -1.859 -4.347 -0.025 -0.0628 -0.0650 -0.0686
H -1.499 -3.101 3.019 -0.0082 -0.0175 0.0001
H -0.772 1.414 3.946 -0.0020 0.0066 0.0283
H -0.958 5.700 1.867 -0.0047 -0.0066 0.0095
H -0.837 2.996 -5.618 -0.0080 -0.0176 0.0527
H -0.759 -1.496 -3.779 -0.0001 -0.0157 -0.0150

Bond to hydrogen, length, relaxed length, force on H away from its neighbour:
O1–H12 1.679 1.821 0.0990
C2–H13 1.924 2.055 0.0572
C4–H14 1.819 2.058 0.1134
C4–H15 2.061 2.060 0.0012
C6–H16 1.975 2.046 0.0265
C7–H17 2.063 2.041 -0.0010
C10–H18 2.279 2.040 -0.0557
C11–H19 1.983 2.042 0.0215

Cl/C=C\[C@H]1C[C@@H]1Cc1ccccc1

Energy above the relaxed shape: 0.0165 hartree

26
positions, forces
Cl 6.796 0.591 -2.377 -0.0068 0.0046 -0.0052
C 4.524 1.929 -4.393 0.0484 -0.0292 -0.0267
C 2.459 2.970 -3.624 -0.0545 0.0312 0.0234
C 1.672 3.333 -0.940 0.0119 -0.0041 -0.0032
C -0.012 5.561 -0.231 0.0168 -0.0192 0.0319
C -1.005 2.891 -0.143 -0.0042 0.0280 -0.0434
C -1.591 1.639 2.213 -0.0329 -0.0219 0.0231
C -1.522 -1.168 1.935 -0.0222 -0.0434 -0.0132
C -3.793 -2.646 1.343 0.0339 0.0541 0.0101
C -3.578 -5.174 0.905 -0.0482 -0.0264 -0.0026
C -1.335 -6.489 1.107 0.0032 -0.0022 -0.0057
C 0.811 -5.140 1.609 0.0268 0.0055 0.0078
C 0.742 -2.518 2.023 -0.0157 -0.0018 -0.0002
H 5.011 1.681 -6.394 -0.0018 0.0025 0.0128
H 1.160 3.753 -5.063 0.0091 -0.0070 0.0077
H 3.082 2.729 0.443 -0.0039 0.0057 -0.0049
H -0.551 6.817 -1.679 -0.0074 0.0106 -0.0126
H 0.406 6.375 1.630 -0.0024 0.0006 -0.0117
H -2.261 2.482 -1.699 -0.0023 -0.0044 -0.0015
H -3.495 2.128 2.943 0.0087 0.0031 -0.0061
H -0.291 2.192 3.623 0.0169 0.0076 0.0183
H -5.565 -1.568 1.234 0.0059 -0.0119 -0.0004
H -5.353 -6.257 0.516 0.0184 0.0107 0.0020
H -1.271 -8.506 0.801 -0.0003 0.0003 0.0003
H 2.635 -6.112 1.739 -0.0077 0.0045 -0.0005
H 2.433 -1.508 2.471 0.0102 0.0023 0.0005

Bond to hydrogen, length, relaxed length, force on H away from its neighbour:
C2–H14 2.074 2.038 -0.0131
C3–H15 2.091 2.050 -0.0136
C4–H16 2.065 2.042 -0.0076
C5–H17 1.991 2.042 0.0179
C5–H18 2.074 2.042 -0.0107
C6–H19 2.041 2.046 0.0034
C7–H20 2.097 2.064 -0.0093
C7–H21 1.996 2.064 0.0260
C9–H22 2.077 2.045 -0.0112
C10–H23 2.115 2.044 -0.0213
C11–H24 2.041 2.041 -0.0004
C12–H25 2.071 2.042 -0.0089
C13–H26 2.020 2.046 0.0098